# Enthalpies of homolysis, computed (gas phase, 298.15 K, some bonds left out, ±0.5 kcal/mol)

## COC(=O)C=CC(=O)OCC(F)(F)F

bond	radicals formed	enthalpy of homolysis (kcal/mol)
C-F	COC(=O)C=CC(=O)OC[C](F)F + [F] (fluorine atom)	126.7
C-H	COC(=O)[C]=CC(=O)OCC(F)(F)F + [H] (hydrogen atom)	114.3
C-H	COC(=O)C=[C]C(=O)OCC(F)(F)F + [H] (hydrogen atom)	113.8
C-C	[CH]=CC(=O)OC + O=[C]OCC(F)(F)F	106.7
C-C	CO[C]=O + [CH]=CC(=O)OCC(F)(F)F	105.3
C-O	C[O] (methoxy radical) + O=[C]C=CC(=O)OCC(F)(F)F	101.3
C-H	COC(=O)C=CC(=O)O[CH]C(F)(F)F + [H] (hydrogen atom)	99.9
C-H	[CH2]OC(=O)C=CC(=O)OCC(F)(F)F + [H] (hydrogen atom)	99.3
C-C	[CH2]OC(=O)C=CC(=O)OC + F[C](F)F	95.6
C-O	COC(=O)C=C[C]=O + [O]CC(F)(F)F	89.6
C-O	[CH3] (methyl radical) + [O]C(=O)C=CC(=O)OCC(F)(F)F	89.5
C-O	COC(=O)C=CC([O])=O + [CH2]C(F)(F)F	88.6

## O=Cc1cc2ccc(Br)cc2o1

bond	radicals formed	enthalpy of homolysis (kcal/mol)
C-H	O=Cc1[c]c2ccc(Br)cc2o1 + [H] (hydrogen atom)	121.1
C-H	O=Cc1cc2ccc(Br)[c]c2o1 + [H] (hydrogen atom)	116.6
C-H	O=Cc1cc2c[c]c(Br)cc2o1 + [H] (hydrogen atom)	114.7
C-H	O=Cc1cc2[c]cc(Br)cc2o1 + [H] (hydrogen atom)	114.0
C-C	[CH]=O (formyl radical) + Brc1ccc2c[c]oc2c1	105.2
C-H	O=[C]c1cc2ccc(Br)cc2o1 + [H] (hydrogen atom)	91.5
C-Br	O=Cc1cc2cc[c]cc2o1 + [Br] (bromine atom)	81.7

## OC1(C(F)(F)F)CCC1S

bond	radicals formed	enthalpy of homolysis (kcal/mol)
C-F	OC1([C](F)F)CCC1S + [F] (fluorine atom)	127.1
O-H	[O]C1(C(F)(F)F)CCC1S + [H] (hydrogen atom)	107.4
C-H	OC1(C(F)(F)F)[CH]CC1S + [H] (hydrogen atom)	102.9
C-H	OC1(C(F)(F)F)C[CH]C1S + [H] (hydrogen atom)	100.5
C-O	[OH] (hydroxyl radical) + FC(F)(F)[C]1CCC1S	100.4
C-C	O[C]1CCC1S + F[C](F)F	96.6
C-H	OC1(C(F)(F)F)CC[C]1S + [H] (hydrogen atom)	96.2
S-H	OC1(C(F)(F)F)CCC1[S] + [H] (hydrogen atom)	87.0
C-S	OC1(C(F)(F)F)[CH]CC1 + [SH] (sulfanyl radical)	78.3

## CN(CC1CC1)C(=O)CC(N)=O

bond	radicals formed	enthalpy of homolysis (kcal/mol)
N-H	CN(CC1CC1)C(=O)CC([NH])=O + [H] (hydrogen atom)	114.5
C-H	CN(CC1[CH]C1)C(=O)CC(N)=O + [H] (hydrogen atom)	109.1
C-H	CN(C[C]1CC1)C(=O)CC(N)=O + [H] (hydrogen atom)	106.5
C-N	CN(CC1CC1)C(=O)C[C]=O + [NH2] (amino radical)	102.2
C-N	C[N]CC1CC1 + NC(=O)C[C]=O	93.7
C-H	CN(CC1CC1)C(=O)[CH]C(N)=O + [H] (hydrogen atom)	93.2
C-H	[CH2]N(CC1CC1)C(=O)CC(N)=O + [H] (hydrogen atom)	92.8
C-H	CN([CH]C1CC1)C(=O)CC(N)=O + [H] (hydrogen atom)	92.5
C-C	[CH2]N(C)C(=O)CC(N)=O + [CH]1CC1	91.9
C-N	[CH3] (methyl radical) + NC(=O)CC(=O)[N]CC1CC1	89.7
C-N	C[N]C(=O)CC(N)=O + [CH2]C1CC1	89.0
C-C	[CH2]C(=O)N(C)CC1CC1 + N[C]=O	86.4
C-C	CN([C]=O)CC1CC1 + [CH2]C(N)=O	84.3

## COC1(F)SC1[N+](=O)[O-]

bond	radicals formed	enthalpy of homolysis (kcal/mol)
C-F	CO[C]1SC1[N+](=O)[O-] + [F] (fluorine atom)	112.7
C-H	[CH2]OC1(F)SC1[N+](=O)[O-] + [H] (hydrogen atom)	100.9
C-O	C[O] (methoxy radical) + O=[N+]([O-])C1S[C]1F	95.7

## CNc1cc(B(O)O)ccc1C(=O)O

bond	radicals formed	enthalpy of homolysis (kcal/mol)
B-O	CNc1cc([B]O)ccc1C(=O)O + [OH] (hydroxyl radical)	146.7
C-B	CNc1c[c]ccc1C(=O)O + O[B]O	114.4
C-H	CNc1cc(B(O)O)[c]cc1C(=O)O + [H] (hydrogen atom)	114.1
O-H	CNc1cc(B([O])O)ccc1C(=O)O + [H] (hydrogen atom)	113.1
C-H	CNc1[c]c(B(O)O)ccc1C(=O)O + [H] (hydrogen atom)	112.6
C-H	CNc1cc(B(O)O)c[c]c1C(=O)O + [H] (hydrogen atom)	112.2
C-C	CNc1[c]ccc(B(O)O)c1 + O=[C]O	108.7
O-H	CNc1cc(B(O)O)ccc1C([O])=O + [H] (hydrogen atom)	108.2
C-O	CNc1cc(B(O)O)ccc1[C]=O + [OH] (hydroxyl radical)	106.7
C-N	C[NH] + O=C(O)c1[c]cc(B(O)O)cc1	106.2
C-H	[CH2]Nc1cc(B(O)O)ccc1C(=O)O + [H] (hydrogen atom)	90.9
N-H	C[N]c1cc(B(O)O)ccc1C(=O)O + [H] (hydrogen atom)	88.4
C-N	[CH3] (methyl radical) + [NH]c1cc(B(O)O)ccc1C(=O)O	77.1